Computed electron affinities of radicals (gas phase, 298.15 K, ±3 kJ/mol)

radical,anion,electron affinity (kJ/mol)
CN(C)c1cccc(C=C[CH]C(N)=O)c1,CN(C)c1cccc(C=C[CH-]C(N)=O)c1,172.7
CN(C)c1cccc(C=CCC([NH])=O)c1,CN(C)c1cccc(C=CCC([NH-])=O)c1,310.0